Vibrations, calculated (gas phase, harmonic)

C=CNC(=O)NB(O)O, C3H7BN2O3:

Vibrational wavenumbers, cm⁻¹: 56, 109, 128, 133, 172, 266, 332, 403, 409, 449, 504, 515, 587, 670, 695, 768, 788, 807, 857, 880, 951, 1014, 1026, 1111, 1136, 1193, 1254, 1316, 1380, 1437, 1457, 1540, 1567, 1709, 1752, 3161, 3233, 3268, 3632, 3635, 3647, 3886
Zero-point energy: 77.0 kcal/mol
Entropy at 298.15 K (vibrations below 60 cm^-1 counted as 60): 398.9 J/(mol K)
Rotational constants (GHz): 5.236, 0.735, 0.645

N#Cc1ccc(/C=N\Cc2ccncc2)cc1, C14H11N3:

Vibrational wavenumbers, cm⁻¹: 9, 29, 37, 70, 104, 152, 163, 208, 242, 307, 382, 384, 395, 401, 411, 480, 491, 546, 555, 597, 633, 653, 676, 721, 740, 773, 808, 822, 837, 863, 880, 892, 950, 980, 986, 999, 1006, 1006, 1014, 1040, 1047, 1091, 1107, 1131, 1197, 1215, 1218, 1227, 1243, 1266, 1269, 1308, 1339, 1340, 1383, 1407, 1440, 1445, 1505, 1531, 1544, 1604, 1610, 1647, 1657, 1694, 2281, 3019, 3068, 3097, 3170, 3174, 3185, 3188, 3195, 3212, 3212, 3212
Zero-point energy: 136.8 kcal/mol
Entropy at 298.15 K (vibrations below 60 cm^-1 counted as 60): 497.4 J/(mol K)
Rotational constants (GHz): 0.906, 0.242, 0.205

CC[C@@H](F)c1ccccc1, C9H11F:

Vibrational wavenumbers, cm⁻¹: 37, 81, 137, 200, 227, 243, 342, 381, 409, 482, 551, 613, 627, 711, 758, 777, 846, 861, 920, 936, 990, 1008, 1018, 1040, 1049, 1058, 1100, 1109, 1158, 1174, 1198, 1244, 1274, 1322, 1333, 1354, 1387, 1402, 1420, 1490, 1496, 1508, 1516, 1535, 1636, 1657, 3040, 3045, 3052, 3093, 3116, 3129, 3171, 3182, 3191, 3200, 3208
Zero-point energy: 111.6 kcal/mol
Entropy at 298.15 K (vibrations below 60 cm^-1 counted as 60): 397.2 J/(mol K)
Rotational constants (GHz): 2.220, 0.934, 0.809

CN[C@@H]([C@@H](N)c1cc(N)[nH]n1)[C@@]12CSC[C@@H]1CCN(C(F)F)C2, C14H24F2N6S:

Vibrational wavenumbers, cm⁻¹: 34, 43, 60, 68, 72, 78, 115, 128, 142, 149, 157, 174, 181, 203, 218, 236, 267, 282, 289, 306, 319, 327, 336, 357, 362, 385, 396, 403, 456, 469, 488, 525, 531, 556, 598, 639, 648, 662, 688, 693, 717, 735, 748, 762, 770, 788, 805, 814, 849, 862, 883, 911, 933, 944, 965, 971, 993, 1001, 1024, 1036, 1048, 1052, 1061, 1086, 1097, 1115, 1118, 1122, 1142, 1146, 1159, 1169, 1174, 1186, 1199, 1208, 1220, 1236, 1257, 1271, 1275, 1290, 1302, 1311, 1327, 1342, 1348, 1350, 1357, 1386, 1392, 1397, 1410, 1414, 1446, 1450, 1460, 1485, 1490, 1494, 1495, 1499, 1504, 1505, 1517, 1518, 1541, 1546, 1624, 1638, 1670, 2964, 2995, 3004, 3017, 3020, 3037, 3072, 3074, 3088, 3092, 3095, 3112, 3118, 3119, 3134, 3134, 3151, 3270, 3485, 3520, 3544, 3573, 3642, 3679
Zero-point energy: 250.7 kcal/mol
Entropy at 298.15 K (vibrations below 60 cm^-1 counted as 60): 647.1 J/(mol K)
Rotational constants (GHz): 0.303, 0.202, 0.164